## Computed electron affinities of radicals (isolated molecules, 298.15 K, ±2 kJ/mol)

radical	anion	electron affinity (kJ/mol)
CCc1cccc(C[CH]C#N)c1	CCc1cccc(C[CH-]C#N)c1	154